Bond lengths and angles of COc1ccc(/C=C\[C@@H]2CO2)cc1 (computed, isolated molecules, atoms numbered as in the SMILES, hydrogens last)

bond: length (Å)
- C1-O2: 1.414
- O2-C3: 1.358
- C3:C4: 1.396
- C4:C5: 1.383
- C5:C6: 1.402
- C6-C7: 1.469
- C7=C8: 1.341
- C8-C9: 1.473
- C9-C10: 1.468
- C10-O11: 1.424
- C6:C12: 1.394
- C12:C13: 1.392
- C13:C3: 1.392
- O11-C9: 1.437

angle: value (degrees)
- C1-O2-C3: 117.0
- O2-C3-C4: 115.8
- O2-C3-C13: 124.5
- C4-C3-C13: 119.6
- C3-C4-C5: 120.2
- C4-C5-C6: 121.2
- C5-C6-C7: 122.8
- C5-C6-C12: 117.6
- C7-C6-C12: 119.5
- C6-C7-C8: 127.1
- C7-C8-C9: 126.5
- C8-C9-C10: 120.9
- C8-C9-O11: 114.6
- C10-C9-O11: 58.7